Bonds broken and formed, calculated (isolated molecules, 298.15 K, bond dissociation enthalpies in kJ/mol, from a machine-learned potential, ±2 kJ/mol):

N#Cc1cccc(C(=O)OCCl)c1 + N (ammonia) -> N#Cc1cccc(C(=O)OC(N)Cl)c1 + [H][H] (hydrogen)
Broken: C-H in N#Cc1cccc(C(=O)OCCl)c1 411.2, N-H in N (ammonia) 448.6
Formed: C-N in N#Cc1cccc(C(=O)OC(N)Cl)c1 384.3, H-H in [H][H] (hydrogen) 435.4
ΔH = 859.8 - 819.7 = 40.1 kJ/mol

Brc1ccccn1 (2-bromopyridine) + CCl (chloromethane) -> C (methane) + Clc1ccnc(Br)c1
Broken: H-C in Brc1ccccn1 (2-bromopyridine) 470.2, C-Cl in CCl (chloromethane) 349.7
Formed: H-C in C (methane) 438.0, C-Cl in Clc1ccnc(Br)c1 400.7
ΔH = 819.9 - 838.7 = -18.8 kJ/mol

C#CCCC(=O)ON=CCC(=O)O + N (ammonia) -> NCC(=O)O (glycine) + C#CCCC(=O)ON=C
Broken: C-C in C#CCCC(=O)ON=CCC(=O)O 385.7, N-H in N (ammonia) 448.6
Formed: C-N in NCC(=O)O (glycine) 344.9, C-H in C#CCCC(=O)ON=C 438.6
ΔH = 834.3 - 783.5 = 50.8 kJ/mol

CC(=O)c1cccc(C(C)=O)n1 + OO (hydrogen peroxide) -> CC(=O)c1cccc(O)n1 + CC(=O)O (acetic acid)
Broken: C-C in CC(=O)c1cccc(C(C)=O)n1 393.5, O-O in OO (hydrogen peroxide) 209.5
Formed: C-O in CC(=O)c1cccc(O)n1 480.6, C-O in CC(=O)O (acetic acid) 457.5
ΔH = 603.0 - 938.1 = -335.1 kJ/mol

NC(=O)c1ccc(CF)cc1 + ClCl (chlorine) -> NC(=O)c1ccc(CF)c(Cl)c1 + Cl (hydrogen chloride)
Broken: C-H in NC(=O)c1ccc(CF)cc1 471.7, Cl-Cl in ClCl (chlorine) 242.0
Formed: C-Cl in NC(=O)c1ccc(CF)c(Cl)c1 406.6, H-Cl in Cl (hydrogen chloride) 431.1
ΔH = 713.7 - 837.7 = -124.0 kJ/mol